Isomers, computed (gas phase, 298.15 K)

**C8H12O5S (±1 kJ/mol)**

isomer: ΔH relative to the lowest isomer listed (kJ/mol)
- C=C[C@@H](OC(=O)COC(C)=O)[S@](C)=O: 0.0
- C=C[C@@H](OC(=O)COC(C)=O)[S@@](C)=O: 1.8

**C10H10BFO4 (±1.1 kJ/mol)**

- O=C(/C=C\[C@@H](O)B(O)O)c1ccc(F)cc1: 0.0
- O=C(/C=C/[C@@H](O)B(O)O)c1ccc(F)cc1: 15.8

**C9H11NO2S (±2 kJ/mol)**

- CSCOC(=O)c1cccc(N)c1: 0.0
- CC(=O)NCO/C=C\c1cccs1: 75.3
- C=CCN[C@@H](C(=O)O)c1cccs1: 88.0
- CS(=O)(=O)c1ncccc1C1CC1: 163.8
- N=C(C[C@@H]1CO1)OCc1cccs1: 203.9

**C11H15BO5 (±3 kJ/mol)**

- C[C@@H](COc1ccccc1)OC(=O)CB(O)O: 0.0
- OCC[C@@H]1COCc2c1ccc(B(O)O)c2O: 41.3
- COc1ccc([C@@H](O)CC(=O)CB(O)O)cc1: 54.4